Vibrations of CCO[C@@H]1N[C@@H](C)OCC[C@@H]1C, C9H19NO2, computed (gas phase, harmonic):

Harmonic vibrations (cm^-1): 45, 74, 80, 132, 168, 174, 192, 227, 238, 257, 284, 308, 316, 361, 368, 423, 492, 524, 578, 606, 703, 753, 814, 823, 835, 878, 904, 920, 970, 982, 1027, 1030, 1080, 1102, 1110, 1120, 1137, 1147, 1171, 1189, 1190, 1192, 1202, 1266, 1281, 1299, 1328, 1349, 1355, 1362, 1388, 1398, 1408, 1409, 1412, 1421, 1428, 1438, 1490, 1492, 1493, 1501, 1502, 1509, 1512, 1516, 1521, 1539, 2980, 2992, 2999, 3031, 3034, 3043, 3046, 3047, 3049, 3064, 3078, 3100, 3104, 3122, 3126, 3127, 3131, 3146, 3540
Zero-point energy: 176.6 kcal/mol
Entropy at 298.15 K (vibrations below 60 cm^-1 counted as 60): 470.7 J/(mol K)
Rotational constants (GHz): 1.113, 0.760, 0.537